Conformers (calculated, gas phase, atoms numbered as in the SMILES, hydrogens last, machine-learned potential, ±0.1 kcal/mol)

O=CN(CCCO)Cc1ccc(F)cc1:

conformer: shape, ΔE (kcal/mol)
1: O1-C2-N3-C4 -2°; C2-N3-C4-C5 95°; N3-C4-C5-C6 -62°; C4-C5-C6-O7 -57°; C5-C6-O7-H23 80°; hydrogen bond O7-H···O1 1.94 Å, 0.00
2: O1-C2-N3-C4 -5°; C2-N3-C4-C5 97°; N3-C4-C5-C6 -63°; C4-C5-C6-O7 -58°; C5-C6-O7-H23 80°; hydrogen bond O7-H···O1 1.94 Å, 2.26
3: O1-C2-N3-C4 176°; C2-N3-C4-C5 -100°; N3-C4-C5-C6 61°; C4-C5-C6-O7 57°; C5-C6-O7-H23 74°, 3.25
4: O1-C2-N3-C4 -1°; C2-N3-C4-C5 78°; N3-C4-C5-C6 56°; C4-C5-C6-O7 56°; C5-C6-O7-H23 168°, 3.40
5: O1-C2-N3-C4 169°; C2-N3-C4-C5 132°; N3-C4-C5-C6 -58°; C4-C5-C6-O7 76°; C5-C6-O7-H23 -66°, 4.17

O=CN(CCCl)CC1CC1:

1: O1-C2-N3-C4 -1°; C2-N3-C4-C5 77°; N3-C4-C5-Cl6 66°; C2-N3-C7-C8 116°; N3-C7-C8-C9 163°, 0.00
2: O1-C2-N3-C4 -2°; C2-N3-C4-C5 80°; N3-C4-C5-Cl6 177°; C2-N3-C7-C8 -111°; N3-C7-C8-C9 -88°, 0.40
3: O1-C2-N3-C4 -1°; C2-N3-C4-C5 76°; N3-C4-C5-Cl6 63°; C2-N3-C7-C8 100°; N3-C7-C8-C9 -83°, 0.41
4: O1-C2-N3-C4 0°; C2-N3-C4-C5 -77°; N3-C4-C5-Cl6 -177°; C2-N3-C7-C8 115°; N3-C7-C8-C9 -147°, 0.86
5: O1-C2-N3-C4 -1°; C2-N3-C4-C5 83°; N3-C4-C5-Cl6 177°; C2-N3-C7-C8 105°; N3-C7-C8-C9 -150°, 1.33

O=CN(CCCl)CCC(=O)O:

1: O1-C2-N3-C4 174°; C2-N3-C4-C5 -101°; N3-C4-C5-Cl6 62°; C2-N3-C7-C8 -75°; N3-C7-C8-C9 -69°, 0.00
2: O1-C2-N3-C4 173°; C2-N3-C4-C5 114°; N3-C4-C5-Cl6 -60°; C2-N3-C7-C8 -70°; N3-C7-C8-C9 -79°, 0.62
3: O1-C2-N3-C4 -177°; C2-N3-C4-C5 85°; N3-C4-C5-Cl6 64°; C2-N3-C7-C8 72°; N3-C7-C8-C9 68°, 1.13
4: O1-C2-N3-C4 -1°; C2-N3-C4-C5 76°; N3-C4-C5-Cl6 178°; C2-N3-C7-C8 -114°; N3-C7-C8-C9 65°, 1.50
5: O1-C2-N3-C4 1°; C2-N3-C4-C5 80°; N3-C4-C5-Cl6 176°; C2-N3-C7-C8 108°; N3-C7-C8-C9 -69°, 1.70

O=CN(CCCl)COc1ccccc1:

1: O1-C2-N3-C4 -5°; C2-N3-C4-C5 80°; N3-C4-C5-Cl6 63°; C2-N3-C7-O8 100°; N3-C7-O8-C9 -69°, 0.00
2: O1-C2-N3-C4 -4°; C2-N3-C4-C5 79°; N3-C4-C5-Cl6 64°; C2-N3-C7-O8 99°; N3-C7-O8-C9 173°, 0.06
3: O1-C2-N3-C4 -4°; C2-N3-C4-C5 79°; N3-C4-C5-Cl6 62°; C2-N3-C7-O8 96°; N3-C7-O8-C9 178°, 0.08
4: O1-C2-N3-C4 0°; C2-N3-C4-C5 -79°; N3-C4-C5-Cl6 -180°; C2-N3-C7-O8 120°; N3-C7-O8-C9 -69°, 0.58
5: O1-C2-N3-C4 -3°; C2-N3-C4-C5 -77°; N3-C4-C5-Cl6 -179°; C2-N3-C7-O8 98°; N3-C7-O8-C9 173°, 0.80

O=CN(CCCl)Cc1ccc(C(F)(F)F)cc1:

1: O1-C2-N3-C4 1°; C2-N3-C4-C5 -76°; N3-C4-C5-Cl6 -64°; C2-N3-C7-C8 -117°; N3-C7-C8-C9 55°, 0.00
2: O1-C2-N3-C4 175°; C2-N3-C4-C5 -98°; N3-C4-C5-Cl6 64°; C2-N3-C7-C8 99°; N3-C7-C8-C9 126°, 0.15
3: O1-C2-N3-C4 176°; C2-N3-C4-C5 112°; N3-C4-C5-Cl6 -62°; C2-N3-C7-C8 110°; N3-C7-C8-C9 -61°, 0.74
4: O1-C2-N3-C4 179°; C2-N3-C4-C5 118°; N3-C4-C5-Cl6 -59°; C2-N3-C7-C8 122°; N3-C7-C8-C9 125°, 0.80
5: O1-C2-N3-C4 174°; C2-N3-C4-C5 107°; N3-C4-C5-Cl6 177°; C2-N3-C7-C8 100°; N3-C7-C8-C9 117°, 1.17

O=CN(CCCl)Cc1ccc(Cl)cc1:

1: O1-C2-N3-C4 -1°; C2-N3-C4-C5 76°; N3-C4-C5-Cl6 64°; C2-N3-C7-C8 117°; N3-C7-C8-C9 125°, 0.00
2: O1-C2-N3-C4 -174°; C2-N3-C4-C5 98°; N3-C4-C5-Cl6 -63°; C2-N3-C7-C8 -99°; N3-C7-C8-C9 56°, 0.32
3: O1-C2-N3-C4 175°; C2-N3-C4-C5 109°; N3-C4-C5-Cl6 -64°; C2-N3-C7-C8 101°; N3-C7-C8-C9 112°, 0.88
4: O1-C2-N3-C4 0°; C2-N3-C4-C5 85°; N3-C4-C5-Cl6 177°; C2-N3-C7-C8 116°; N3-C7-C8-C9 -41°, 1.32